Reaction energies (calculated, gas phase, 298.15 K, ±3 kJ/mol)

| reaction | type | heat of reaction (kJ/mol) | ΔG (kJ/mol) |
| --- | --- | --- | --- |
| O=CCC(=O)NCC1CC1 + water (O) = O=C(CC(O)O)NCC1CC1 | hydration of the carbonyl group | -43.5 | 6.8 |
| O=CCC(=O)NCCc1ccccc1 + nitric acid (O[N+](=O)[O-]) = O=CCC(=O)NCCc1ccccc1[N+](=O)[O-] + water (O) | nitration of the aromatic ring with nitric acid | -116.7 | -107.7 |
| O=CCC(=O)NCCl + chlorine (ClCl) = O=CC(Cl)C(=O)NCCl + hydrogen chloride (Cl) | chlorination of a saturated carbon | -101.6 | -98.4 |
| O=CCC(=O)NCF + hydrogen cyanide (C#N) = N#CC(O)CC(=O)NCF | addition of hydrogen cyanide to the carbonyl group | -59.6 | -10.9 |
| O=CCC(=O)NCO + hydrogen ([H][H]) = O=C(CCO)NCO | hydrogenation of the C=O bond | -76.8 | -39.6 |
| O=CCC(=O)NC[N+](=O)[O-] + methane (C) = CC(=O)NC[N+](=O)[O-] + acetaldehyde (CC=O) | exchange of groups with methane | 7.3 | -5.4 |